## Reaction thermochemistry, computed (isolated molecules, 298.15 K, machine-learned potential, ±3 kJ/mol)

reaction	reaction enthalpy (kJ/mol)
CC(=O)CC=CC(=O)O + chlorine, ClCl ⇌ CC(=O)C(Cl)C=CC(=O)O + hydrogen chloride, Cl	-110
CC(=O)CC=CC(=O)O + methane, C ⇌ acetone, CC(C)=O + CC=CC(=O)O	4
CC(=O)CC=CC(=O)O + water, O ⇌ CC(=O)CCC(O)C(=O)O	-47
CC(=O)CC=CC(=O)O + hydrogen bromide, Br ⇌ CC(=O)CC(Br)CC(=O)O	-68
CC(=O)CC=CC(=O)O + hydrogen, [H][H] ⇌ CC(O)CC=CC(=O)O	-60
CC(=O)CC=CC(=O)O + hydroxylamine, NO ⇌ CC(CC=CC(=O)O)=NO + water, O	-46
CC(=O)CC=CC(=O)O + hydrogen bromide, Br ⇌ CC(=O)CCC(Br)C(=O)O	-58
CC(=O)CC=CC(=O)O + 1,3-butadiene, C=CC=C ⇌ CC(=O)CC1CC=CCC1C(=O)O	-164